Enthalpies of isomers (computed, gas phase, 298.15 K, ±0.2 kcal/mol)

C11H20O2

isomer,enthalpy above the lowest of these (kcal/mol)
CCO[C@]1(C)CC[C@H]2COCC[C@H]21,0.0
CCO[C@]1(C)CC[C@@H]2COCC[C@@H]21,0.1
CCO[C@]1(C)CC[C@H]2COCC[C@@H]21,0.8
CCO[C@]1(C)CC[C@@H]2COCC[C@H]21,1.2

C7H15NO

isomer,enthalpy above the lowest of these (kcal/mol)
CCCCCNC(C)=O,0.0
CC(=O)CCCN(C)C,22.8
C/N=C(\CC(C)C)OC,24.0
C/N=C(\COC)C(C)C,39.3

C9H8N2O

isomer,enthalpy above the lowest of these (kcal/mol)
N#Cc1ccc([C@H]2O[C@@H]2N)cc1,0.0
N#Cc1ccc([C@H]2O[C@H]2N)cc1,0.2

C11H16N2O

isomer,enthalpy above the lowest of these (kcal/mol)
COc1ccc(CN(C)/C=C\N)cc1,0.0
COc1ccc(CN(C)/C=C/N)cc1,2.4